**Reaction thermochemistry, calculated (isolated molecules, 298.15 K, from a machine-learned potential, ±0.04 eV)**

| reaction | type | reaction enthalpy (eV) |
| --- | --- | --- |
| COC(=O)c1cc(C(=O)OC)nc(S(C)(=O)=O)c1 + O[N+](=O)[O-] = COC(=O)c1cc(C(=O)OC)c([N+](=O)[O-])c(S(C)(=O)=O)n1 + O | nitration of the aromatic ring with nitric acid | -0.671 |
| COC(=O)c1cc(C(=O)OC)nc(S(C)(=O)=O)c1 + O[N+](=O)[O-] = COC(=O)c1cc(S(C)(=O)=O)nc(C(=O)OC)c1[N+](=O)[O-] + O | nitration of the aromatic ring with nitric acid | -0.732 |
| FC(F)(F)C1CCN(Cl)CC1 + C = CC1CCN(Cl)CC1 + FC(F)F | exchange of groups with methane | 0.443 |
| FC(F)(F)C1CCN(Cl)CC1 + ClCl = FC(F)(F)C1CCN(Cl)C(Cl)C1 + Cl | chlorination of a saturated carbon | -1.402 |